**Conformers (computed, isolated molecules, atoms numbered as in the SMILES, hydrogens last, ±0.4 kJ/mol)**

**O=S(=O)(Nc1cnccn1)c1ccc2ncoc2c1**

{"conformer": "1", "shape": "O1-S2-N4-C5 59°; S2-N4-C5-C6 -48°; O1-S2-C11-C12 165°", "energy_above_the_lowest_kj_per_mol": 0.00}
{"conformer": "2", "shape": "O1-S2-N4-C5 56°; S2-N4-C5-C6 -49°; O1-S2-C11-C12 162°", "energy_above_the_lowest_kj_per_mol": 0.06}
{"conformer": "3", "shape": "O1-S2-N4-C5 60°; S2-N4-C5-C6 -42°; O1-S2-C11-C12 166°", "energy_above_the_lowest_kj_per_mol": 0.17}
{"conformer": "4", "shape": "O1-S2-N4-C5 -170°; S2-N4-C5-C6 -51°; O1-S2-C11-C12 -157°", "energy_above_the_lowest_kj_per_mol": 0.49}

**C=Cc1nc2ccc(C(=O)OC)cc2[nH]1**

{"conformer": "1", "shape": "C1-C2-C3-N4 -180°; C7-C8-C9-O10 -180°; C8-C9-O11-C12 180°", "energy_above_the_lowest_kj_per_mol": 0.00}
{"conformer": "2", "shape": "C1-C2-C3-N4 0°; C7-C8-C9-O10 180°; C8-C9-O11-C12 180°", "energy_above_the_lowest_kj_per_mol": 0.92}
{"conformer": "3", "shape": "C1-C2-C3-N4 -179°; C7-C8-C9-O10 0°; C8-C9-O11-C12 -180°", "energy_above_the_lowest_kj_per_mol": 1.10}
{"conformer": "4", "shape": "C1-C2-C3-N4 0°; C7-C8-C9-O10 0°; C8-C9-O11-C12 -180°", "energy_above_the_lowest_kj_per_mol": 2.00}